Torsional profiles, computed (gas phase, the rest relaxed at each angle, atoms numbered as in the SMILES, hydrogens last, ±0.4 kJ/mol):

CP(C)[C@@H]1COCO1

C1-P2-C4-C5 angle (degrees): relative energy (kJ/mol)
0: 18
30: 13
60: 9
90: 21
120: 21
150: 7
180: 2
210: 12
240: 15
270: 5
300: 7
330: 16

S[C@@H]1CCN=N1

H7-S1-C2-C3 angle (degrees): relative energy (kJ/mol)
0: 9
30: 4
60: 2
90: 5
120: 6
150: 3
180: 0
210: 3
240: 8
270: 8
300: 7
330: 9